Relaxed molecules: computed positions (pm); atoms in the order of the SMILES, hydrogens last

## C#CCC[SiH2]COC

{"atoms": ["C", "C", "C", "C", "Si", "C", "O", "C", "H", "H", "H", "H", "H", "H", "H", "H", "H", "H", "H", "H"],
 "positions": [[43.1, -249.9, -207.9], [-10.9, -143.0, -194.4], [-78.0, -14.7, -173.2], [-179.9, -19.7, -58.1], [-106.1, -71.7, 106.4], [63.6, 7.6, 125.3], [50.1, 146.4, 98.4], [173.2, 214.1, 111.7], [90.7, -343.9, -220.6], [-127.1, 15.1, -265.9], [-3.0, 61.3, -151.1], [-223.0, 79.8, -45.6], [-261.8, -87.1, -83.9], [-194.8, -27.3, 216.0], [-89.5, -218.2, 116.1], [103.5, -8.4, 226.2], [134.8, -38.3, 55.3], [212.0, 204.9, 213.6], [155.6, 319.0, 89.3], [247.6, 174.0, 42.2]]}

Bonds of each atom but hydrogen, with their lengths:
C1: C2 120.5, H9 106.1
C2: C1 120.5, C3 146.3
C3: C2 146.3, C4 153.8, H10 109.1, H11 109.0
C4: C3 153.8, Si5 187.6, H12 109.2, H13 109.2
Si5: C4 187.6, C6 188.3, H14 147.8, H15 147.8
C6: Si5 188.3, O7 142.0, H16 109.7, H17 109.9
O7: C6 142.0, C8 141.1
C8: O7 141.1, H18 109.4, H19 108.7, H20 109.4

## O=C(O)c1cnc[nH]1

{"atoms": ["O", "C", "O", "C", "C", "N", "C", "N", "H", "H", "H", "H"],
 "positions": [[-111.6, 68.3, 202.3], [-25.7, -1.4, 153.5], [52.7, -83.7, 225.2], [4.0, -5.3, 11.4], [94.0, -74.0, -66.5], [79.1, -39.6, -198.0], [-18.9, 48.8, -199.5], [-67.6, 72.9, -75.9], [25.5, -73.2, 317.2], [167.5, -145.4, -34.1], [-57.4, 97.6, -287.3], [-141.6, 135.1, -48.6]]}

Bonds of each atom but hydrogen, with their lengths:
O1: C2 120.9
C2: O1 120.9, O3 134.4, C4 145.2
O3: C2 134.4, H9 96.5
C4: C2 145.2, C5 137.4, N8 137.3
C5: C4 137.4, N6 136.7, H10 107.5
N6: C5 136.7, C7 132.0
C7: N6 132.0, N8 135.0, H11 107.6
N8: C4 137.3, C7 135.0, H12 100.4